Vibrations (calculated, isolated molecules, harmonic)

N#Cc1ccc(COC(=N)CCO)cc1, C11H12N2O2

Vibrational wavenumbers, cm⁻¹: 18, 25, 39, 77, 101, 128, 148, 184, 233, 247, 314, 359, 396, 406, 418, 460, 481, 511, 548, 562, 602, 655, 701, 711, 761, 819, 839, 854, 857, 869, 894, 932, 977, 991, 1021, 1041, 1045, 1085, 1102, 1107, 1131, 1199, 1219, 1224, 1228, 1244, 1287, 1323, 1349, 1356, 1379, 1392, 1429, 1445, 1449, 1467, 1495, 1522, 1549, 1616, 1662, 1712, 2281, 3009, 3055, 3084, 3107, 3113, 3145, 3185, 3201, 3211, 3215, 3533, 3813
Zero-point energy: 5.898 eV
Entropy at 298.15 K (vibrations below 60 cm^-1 counted as 60): 498.2 J/(mol K)
Rotational constants (GHz): 1.513, 0.254, 0.245

N#Cc1ccc(COC(=N)C[N+](=O)[O-])cc1, C10H9N3O3

Vibrational wavenumbers, cm⁻¹: 19, 29, 36, 57, 79, 99, 134, 185, 201, 270, 274, 359, 403, 407, 422, 443, 518, 546, 548, 572, 612, 655, 694, 705, 760, 777, 834, 856, 869, 888, 913, 949, 978, 992, 1005, 1020, 1029, 1043, 1113, 1131, 1199, 1219, 1220, 1243, 1285, 1311, 1323, 1354, 1384, 1408, 1430, 1445, 1466, 1498, 1549, 1614, 1616, 1662, 1732, 2281, 3091, 3104, 3152, 3184, 3190, 3203, 3211, 3216, 3521
Zero-point energy: 5.055 eV
Entropy at 298.15 K (vibrations below 60 cm^-1 counted as 60): 508.5 J/(mol K)
Rotational constants (GHz): 1.235, 0.217, 0.204

N=C(CB(O)O)OCc1ccc(F)cc1, C9H11BFNO3

Vibrational wavenumbers, cm⁻¹: 19, 28, 45, 70, 89, 115, 170, 241, 251, 303, 360, 372, 417, 423, 429, 446, 490, 508, 554, 609, 620, 645, 684, 704, 727, 781, 803, 831, 837, 853, 862, 873, 899, 962, 980, 1011, 1021, 1036, 1038, 1091, 1097, 1116, 1158, 1178, 1226, 1243, 1267, 1287, 1321, 1348, 1354, 1389, 1421, 1448, 1452, 1458, 1497, 1554, 1645, 1660, 1710, 3038, 3089, 3122, 3152, 3172, 3205, 3217, 3220, 3532, 3789, 3852
Zero-point energy: 5.481 eV
Entropy at 298.15 K (vibrations below 60 cm^-1 counted as 60): 495.5 J/(mol K)
Rotational constants (GHz): 0.952, 0.333, 0.292

N=C(CBr)OCC(F)(F)F, C4H5BrF3NO

Vibrational wavenumbers, cm⁻¹: 31, 52, 74, 87, 166, 172, 257, 290, 366, 440, 536, 543, 564, 618, 696, 731, 864, 869, 923, 960, 982, 1053, 1140, 1180, 1204, 1211, 1245, 1306, 1316, 1388, 1457, 1471, 1501, 1733, 3087, 3108, 3145, 3171, 3517
Zero-point energy: 2.694 eV
Entropy at 298.15 K (vibrations below 60 cm^-1 counted as 60): 435.1 J/(mol K)
Rotational constants (GHz): 3.360, 0.276, 0.268

N=C(CBr)OCC(F)F, C4H6BrF2NO

Vibrational wavenumbers, cm⁻¹: 37, 53, 72, 96, 190, 246, 256, 345, 465, 483, 546, 578, 657, 737, 868, 886, 922, 932, 1035, 1120, 1128, 1150, 1169, 1178, 1245, 1311, 1352, 1392, 1412, 1457, 1467, 1482, 1729, 3095, 3109, 3144, 3167, 3173, 3516
Zero-point energy: 2.926 eV
Entropy at 298.15 K (vibrations below 60 cm^-1 counted as 60): 419.8 J/(mol K)
Rotational constants (GHz): 3.743, 0.353, 0.347

N=C(CBr)OCCC(=O)O, C5H8BrNO3

Vibrational wavenumbers, cm⁻¹: 30, 34, 55, 64, 136, 151, 220, 266, 316, 372, 511, 529, 540, 621, 666, 668, 718, 825, 868, 877, 922, 961, 1020, 1058, 1098, 1135, 1176, 1177, 1243, 1249, 1287, 1324, 1375, 1421, 1444, 1461, 1469, 1511, 1726, 1826, 3064, 3081, 3107, 3121, 3137, 3171, 3514, 3770
Zero-point energy: 3.739 eV
Entropy at 298.15 K (vibrations below 60 cm^-1 counted as 60): 449.1 J/(mol K)
Rotational constants (GHz): 2.714, 0.290, 0.277